**Calculated bonds broken and formed (gas phase, 298.15 K, bond dissociation enthalpies in kcal/mol, from a machine-learned potential, ±0.5 kcal/mol)**

C#Cc1cscc1C(C)C + [H][H] → C#Cc1cscc1CC + C: ΔH -12.0 kcal/mol
  broken: C-C in C#Cc1cscc1C(C)C 76.2, H-H in [H][H] 104.1
  formed: C-H in C#Cc1cscc1CC 87.6, C-H in C 104.7

O=C(NCC(F)(F)F)OCCl + [H][H] → O=CNCC(F)(F)F + OCCl: ΔH 0.8 kcal/mol
  broken: C-O in O=C(NCC(F)(F)F)OCCl 97.1, H-H in [H][H] 104.1
  formed: C-H in O=CNCC(F)(F)F 95.2, O-H in OCCl 105.2